Calculated forces (±0.009 eV/Å), one bond to hydrogen stretched or pressed. Atoms in the order of the SMILES, hydrogens last

molecule                 bond    relaxed length (Å)  length (Å)  force on H, away from its neighbour (eV/Å)  energy above the relaxed shape (eV)
CCC(=O)/C=C/c1ccc(F)cc1  C1–H14  1.088               0.957       6.454                                       0.372